# Conformers, calculated (isolated molecules, atoms numbered as in the SMILES, hydrogens last, machine-learned potential, ±0.4 kJ/mol)

## O/N=C\[C@@H]1CNCN1

conformer: shape | energy above the lowest (kJ/mol)
- 1: H9-O1-N2-C3 -179°; N2-C3-C4-C5 -70° | 0.0
- 2: H9-O1-N2-C3 -180°; N2-C3-C4-C5 57° | 1.5
- 3: H9-O1-N2-C3 -179°; N2-C3-C4-C5 -68° | 2.2
- 4: H9-O1-N2-C3 -178°; N2-C3-C4-C5 -74° | 5.7
- 5: H9-O1-N2-C3 -179°; N2-C3-C4-C5 68° | 8.4

## Cc1cc(CO[C@@H]2CCCSC2)c(C#Cc2ccnnc2)c(N)n1

- 1: C3-C4-C5-O6 -117°; C4-C5-O6-C7 -140°; C5-O6-C7-C8 -77°; C13-C22-N23-H43 -165°; O6 on C7 equatorial | 0.0
- 2: C3-C4-C5-O6 112°; C4-C5-O6-C7 158°; C5-O6-C7-C8 -178°; C13-C22-N23-H43 164°; O6 on C7 axial | 4.1
- 3: C3-C4-C5-O6 124°; C4-C5-O6-C7 -70°; C5-O6-C7-C8 -100°; C13-C22-N23-H43 20°; O6 on C7 axial | 5.4
- 4: C3-C4-C5-O6 -4°; C4-C5-O6-C7 -179°; C5-O6-C7-C8 -74°; C13-C22-N23-H43 -165°; O6 on C7 axial | 6.8
- 5: C3-C4-C5-O6 106°; C4-C5-O6-C7 -178°; C5-O6-C7-C8 -64°; C13-C22-N23-H43 165° | 17.7

## C[C@@H](CS(=O)(=O)C1CCCCC1)c1cnnnc1

- 1: C1-C2-C3-S4 -171°; C2-C3-S4-O5 161°; C3-S4-C7-C8 -61°; C1-C2-C13-C14 -57°; S4 on C7 equatorial | 0.0
- 2: C1-C2-C3-S4 -158°; C2-C3-S4-O5 -50°; C3-S4-C7-C8 69°; C1-C2-C13-C14 -60°; S4 on C7 equatorial | 9.2
- 3: C1-C2-C3-S4 -71°; C2-C3-S4-O5 -172°; C3-S4-C7-C8 -56°; C1-C2-C13-C14 -59°; S4 on C7 equatorial | 11.5
- 4: C1-C2-C3-S4 -66°; C2-C3-S4-O5 -152°; C3-S4-C7-C8 -169°; C1-C2-C13-C14 -55°; S4 on C7 equatorial | 13.0
- 5: C1-C2-C3-S4 -159°; C2-C3-S4-O5 -41°; C3-S4-C7-C8 -172°; C1-C2-C13-C14 -56°; S4 on C7 equatorial | 13.1

## C=C(/C=C\N(C)C)OC(F)(F)F

- 1: C1-C2-C3-C4 -40°; C3-C4-N5-C6 -177°; C1-C2-O8-C9 129°; C2-O8-C9-F10 75° | 0.0
- 2: C1-C2-C3-C4 -147°; C3-C4-N5-C6 12°; C1-C2-O8-C9 15°; C2-O8-C9-F10 -68° | 0.4
- 3: C1-C2-C3-C4 -41°; C3-C4-N5-C6 -176°; C1-C2-O8-C9 -7°; C2-O8-C9-F10 65° | 1.3
- 4: C1-C2-C3-C4 -161°; C3-C4-N5-C6 35°; C1-C2-O8-C9 -90°; C2-O8-C9-F10 -174° | 2.3